# Deprotonation enthalpy by substituent (computed, gas phase, 298.15 K, from a machine-learned potential, ±0.5 kcal/mol)

substituent: molecule; product; deprotonation enthalpy (kcal/mol)
nitro: COCN(C)C(=O)C[N+](=O)[O-]; COCN(C)C(=O)[CH-][N+](=O)[O-]; 335.7
4-pyridyl: COCN(C)C(=O)Cc1ccncc1; COCN(C)C(=O)[CH-]c1ccncc1; 344.5
acetyl: COCN(C)C(=O)CC(C)=O; COCN(C)C(=O)[CH-]C(C)=O; 348.2
ethynyl: C#CCC(=O)N(C)COC; C#C[CH-]C(=O)N(C)COC; 354.4
acetamido: COCN(C)C(=O)CNC(C)=O; COCN(C)C(=O)[CH-]NC(C)=O; 357.9
acetoxy: COCN(C)C(=O)COC(C)=O; COCN(C)C(=O)[CH-]OC(C)=O; 364.3
tert-butyl: COCN(C)C(=O)CC(C)(C)C; COCN(C)C(=O)[CH-]C(C)(C)C; 366.3
isopropyl: COCN(C)C(=O)CC(C)C; COCN(C)C(=O)[CH-]C(C)C; 368.1